Computed deprotonation enthalpies (isolated molecules, 298.15 K, from a machine-learned potential, ±2 kJ/mol)

COCOC(=O)C(O)[N+](=O)[O-]:

| ion formed | atom | deprotonation enthalpy (kJ/mol) |
| --- | --- | --- |
| COCOC(=O)[C-](O)[N+](=O)[O-] | C | 1406 |

O=C1OC(S)CC1CO:

| ion formed | atom | deprotonation enthalpy (kJ/mol) |
| --- | --- | --- |
| O=C1OC([S-])CC1CO | S | 1393 |
| O=C1OC(S)C[C-]1CO | C | 1487 |
| O=C1OC(S)CC1C[O-] | O | 1506 |

COC(=O)C1CCCC(F)N1:

| ion formed | atom | deprotonation enthalpy (kJ/mol) |
| --- | --- | --- |
| COC(=O)[C-]1CCCC(F)N1 | C | 1542 |

O=[N+]([O-])CC(O)CCl:

| ion formed | atom | deprotonation enthalpy (kJ/mol) |
| --- | --- | --- |
| O=[N+]([O-])[CH-]C(O)CCl | C | 1425 |
| O=[N+]([O-])CC([O-])CCl | O | 1469 |

CSCCC[N+](=O)[O-]:

| ion formed | atom | deprotonation enthalpy (kJ/mol) |
| --- | --- | --- |
| CSCC[CH-][N+](=O)[O-] | C | 1464 |

CC(C)(C)C1CCN(C=O)C(=O)C1:

| ion formed | atom | deprotonation enthalpy (kJ/mol) |
| --- | --- | --- |
| CC(C)(C)C1[CH-]C(=O)N(C=O)CC1 | C | 1485 |

OCC(Br)CF:

| ion formed | atom | deprotonation enthalpy (kJ/mol) |
| --- | --- | --- |
| [O-]CC(Br)CF | O | 1507 |

CC1CC(CN)CO1:

| ion formed | atom | deprotonation enthalpy (kJ/mol) |
| --- | --- | --- |
| CC1CC(C[NH-])CO1 | N | 1640 |